**Heats of reaction (computed, isolated molecules, 298.15 K, ±0.03 eV)**

reaction: type, ΔH (eV), Gibbs energy of reaction (eV)
C=CSc1cnccn1 + ClCl (chlorine) → C=CSc1cnc(Cl)cn1 + Cl (hydrogen chloride): chlorination of the aromatic ring, -1.267, -1.246
C=CSc1cnccn1 + O (water) → OCCSc1cnccn1: addition of water to the C=C bond, -0.457, 0.054
C=CSc1cnccn1 + Br (hydrogen bromide) → CC(Br)Sc1cnccn1: addition of hydrogen bromide to the C=C bond, -0.752, -0.258
C=CSc1cnccn1 + O (water) → CC(O)Sc1cnccn1: addition of water to the C=C bond, -0.701, -0.173
C=CSc1cnccn1 + Cl (hydrogen chloride) → CC(Cl)Sc1cnccn1: addition of hydrogen chloride to the C=C bond, -0.658, -0.171
C=CSc1cnccn1 + O[N+](=O)[O-] (nitric acid) → C=CSc1cncc([N+](=O)[O-])n1 + O (water): nitration of the aromatic ring with nitric acid, -1.153, -1.096
C=CSc1cnccn1 + ClCl (chlorine) → C=CSc1nccnc1Cl + Cl (hydrogen chloride): chlorination of the aromatic ring, -1.305, -1.273
C=CSc1cnccn1 + O[N+](=O)[O-] (nitric acid) → C=CSc1cnc([N+](=O)[O-])cn1 + O (water): nitration of the aromatic ring with nitric acid, -1.154, -1.098
OCC1CCCC1Cl → O=CC1CCCC1Cl + [H][H] (hydrogen): loss of hydrogen from the alcohol, 0.785, 0.399
OCC1CCCC1Cl + C (methane) → CC1CCCC1Cl + CO (methanol): exchange of groups with methane, 0.271, 0.184
OCC1CCCC1Cl + ClCl (chlorine) → OCC1CC(Cl)CC1Cl + Cl (hydrogen chloride): chlorination of a saturated carbon, -1.328, -1.271
OCC1CCCC1Cl + ClCl (chlorine) → OC(Cl)C1CCCC1Cl + Cl (hydrogen chloride): chlorination of a saturated carbon, -1.484, -1.456
OCC1CCCC1Cl → OCC1C=CCC1 + Cl (hydrogen chloride): loss of hydrogen chloride, 0.621, 0.167
OCC1CCCC1Cl + O (water) → OCC1CCCC1O + Cl (hydrogen chloride): exchange of chlorine for hydroxyl, 0.225, 0.266
OCC1CCCC1Cl → C=C1CCCC1Cl + O (water): loss of water, 0.360, -0.128
OCC1CCCC1Cl → OCC1=CCCC1 + Cl (hydrogen chloride): loss of hydrogen chloride, 0.623, 0.144
ClCN=CCBr + Cl (hydrogen chloride) → ClCC=NCCl + Br (hydrogen bromide): exchange of bromine for chlorine, 0.116, 0.113
ClCN=CCBr + ClCl (chlorine) → ClC(Cl)N=CCBr + Cl (hydrogen chloride): chlorination of a saturated carbon, -1.147, -1.123
ClCN=CCBr + C (methane) → C=NCCl + CCBr (bromoethane): exchange of groups with methane, 0.280, 0.202
ClCN=CCBr + [H][H] (hydrogen) → ClCNCCBr: hydrogenation of the C=N bond, -1.232, -0.833
ClCN=CCBr + O (water) → OCN=CCBr + Cl (hydrogen chloride): exchange of chlorine for hydroxyl, 0.084, 0.101
ClCN=CCBr + C (methane) → CBr (bromomethane) + CC=NCCl: exchange of groups with methane, 0.067, 0.008
ClCN=CCBr + ClCl (chlorine) → ClCN=CC(Cl)Br + Cl (hydrogen chloride): chlorination of a saturated carbon, -1.082, -1.055
ClCN=CCBr + N (ammonia) → NCC=NCCl + Br (hydrogen bromide): exchange of bromine for amino, 0.139, 0.151
[N-]=[N+]=CC(=O)CB(O)O + C (methane) → CB(O)O + CC(=O)C=[N+]=[N-]: exchange of groups with methane, 0.201, 0.054
[N-]=[N+]=CC(=O)CB(O)O + C (methane) → CCB(O)O + [N-]=[N+]=CC=O: exchange of groups with methane, 0.598, 0.480
[N-]=[N+]=CC(=O)CB(O)O + C#N (hydrogen cyanide) → N#CC(O)(C=[N+]=[N-])CB(O)O: addition of hydrogen cyanide to the carbonyl group, 0.036, 0.501
[N-]=[N+]=CC(=O)CB(O)O + CO (methanol) → COC(O)(C=[N+]=[N-])CB(O)O: addition of methanol to the carbonyl group, 0.015, 0.555
[N-]=[N+]=CC(=O)CB(O)O + ClCl (chlorine) → [N-]=[N+]=CC(=O)C(Cl)B(O)O + Cl (hydrogen chloride): chlorination of a saturated carbon, -1.204, -1.165
[N-]=[N+]=CC(=O)CB(O)O + NO (hydroxylamine) → [N-]=[N+]=CC(CB(O)O)=NO + O (water): oxime formation, -0.142, -0.093
[N-]=[N+]=CC(=O)CB(O)O + [H][H] (hydrogen) → [N-]=[N+]=CC(O)CB(O)O: hydrogenation of the C=O bond, -0.128, 0.224
[N-]=[N+]=CC(=O)CB(O)O + O (water) → [N-]=[N+]=CC(O)(O)CB(O)O: hydration of the carbonyl group, 0.302, 0.797